**Conformers (calculated, isolated molecules, atoms numbered as in the SMILES, hydrogens last, from a machine-learned potential, ±0.4 kJ/mol)**

C=C[C@H](OC/C=C/c1ccc(N)cc1)C(F)F:

conformer,shape,ΔE (kJ/mol)
1,C1-C2-C3-O4 -2°; C2-C3-O4-C5 140°; C3-O4-C5-C6 -66°; O4-C5-C6-C7 120°; C6-C7-C8-C9 -5°,0.0
2,C1-C2-C3-O4 -124°; C2-C3-O4-C5 66°; C3-O4-C5-C6 64°; O4-C5-C6-C7 -120°; C6-C7-C8-C9 8°,0.0
3,C1-C2-C3-O4 -126°; C2-C3-O4-C5 66°; C3-O4-C5-C6 65°; O4-C5-C6-C7 -120°; C6-C7-C8-C9 -1°,0.1
4,C1-C2-C3-O4 -2°; C2-C3-O4-C5 146°; C3-O4-C5-C6 -169°; O4-C5-C6-C7 -122°; C6-C7-C8-C9 -168°,4.6
5,C1-C2-C3-O4 7°; C2-C3-O4-C5 86°; C3-O4-C5-C6 -173°; O4-C5-C6-C7 0°; C6-C7-C8-C9 172°,4.6

C=C[C@H](OC/C=C\c1ccc(N)cc1)C1CCC1:

conformer,shape,ΔE (kJ/mol)
1,C1-C2-C3-O4 -119°; C2-C3-O4-C5 75°; C3-O4-C5-C6 77°; O4-C5-C6-C7 -113°; C6-C7-C8-C9 -46°,0.0
2,C1-C2-C3-O4 -124°; C2-C3-O4-C5 69°; C3-O4-C5-C6 174°; O4-C5-C6-C7 98°; C6-C7-C8-C9 144°,4.3
3,C1-C2-C3-O4 17°; C2-C3-O4-C5 77°; C3-O4-C5-C6 -177°; O4-C5-C6-C7 -97°; C6-C7-C8-C9 -148°,5.3
4,C1-C2-C3-O4 11°; C2-C3-O4-C5 82°; C3-O4-C5-C6 74°; O4-C5-C6-C7 -136°; C6-C7-C8-C9 143°,6.6
5,C1-C2-C3-O4 1°; C2-C3-O4-C5 158°; C3-O4-C5-C6 -173°; O4-C5-C6-C7 -96°; C6-C7-C8-C9 -145°,8.6

C=C[C@H](OC/C=C/c1ccc(N)cc1)[S@@](C)=O:

conformer,shape,ΔE (kJ/mol)
1,C1-C2-C3-O4 0°; C2-C3-O4-C5 149°; C3-O4-C5-C6 -78°; O4-C5-C6-C7 -6°; C6-C7-C8-C9 3°,0.0
2,C1-C2-C3-O4 -157°; C2-C3-O4-C5 154°; C3-O4-C5-C6 -65°; O4-C5-C6-C7 119°; C6-C7-C8-C9 -174°,0.3
3,C1-C2-C3-O4 -156°; C2-C3-O4-C5 125°; C3-O4-C5-C6 61°; O4-C5-C6-C7 -123°; C6-C7-C8-C9 -25°,2.3
4,C1-C2-C3-O4 -1°; C2-C3-O4-C5 147°; C3-O4-C5-C6 171°; O4-C5-C6-C7 116°; C6-C7-C8-C9 174°,2.4
5,C1-C2-C3-O4 4°; C2-C3-O4-C5 91°; C3-O4-C5-C6 75°; O4-C5-C6-C7 -113°; C6-C7-C8-C9 -169°,3.8

C=C[C@H](OC/C=C\c1ccc(N)cc1)[S@](C)=O:

conformer,shape,ΔE (kJ/mol)
1,C1-C2-C3-O4 -5°; C2-C3-O4-C5 150°; C3-O4-C5-C6 -74°; O4-C5-C6-C7 118°; C6-C7-C8-C9 -136°,0.0
2,C1-C2-C3-O4 -136°; C2-C3-O4-C5 154°; C3-O4-C5-C6 -74°; O4-C5-C6-C7 101°; C6-C7-C8-C9 41°,1.7
3,C1-C2-C3-O4 -4°; C2-C3-O4-C5 157°; C3-O4-C5-C6 180°; O4-C5-C6-C7 -144°; C6-C7-C8-C9 -35°,2.8
4,C1-C2-C3-O4 -4°; C2-C3-O4-C5 158°; C3-O4-C5-C6 -69°; O4-C5-C6-C7 127°; C6-C7-C8-C9 -65°,2.9
5,C1-C2-C3-O4 12°; C2-C3-O4-C5 148°; C3-O4-C5-C6 -75°; O4-C5-C6-C7 117°; C6-C7-C8-C9 41°,5.7